**Proton affinities, computed (isolated molecules, 298.15 K, machine-learned potential, ±2 kJ/mol)**

**CC(C)(C)c1cccc(C=O)n1**

ion formed	atom	proton affinity (kJ/mol)
CC(C)(C)c1cccc(C=O)[nH+]1	N	944
CC(C)(C)c1cccc(C=[OH+])n1	O	826

**CN=Cc1ccc([N+](=O)[O-])cc1**

ion formed	atom	proton affinity (kJ/mol)
C[NH+]=Cc1ccc([N+](=O)[O-])cc1	N	909